# Geometry, calculated (isolated molecules, Å, at the energy minimum)

14
C3H7FN2O
C 0.464 0.192 0.434
H -1.969 -1.607 1.542
H -1.128 -0.324 2.439
N 1.008 -0.575 -1.889
N -0.107 1.182 -0.516
C -1.426 -0.673 1.447
C 1.058 0.393 -0.881
O -0.284 -0.940 0.647
H -2.055 0.077 0.969
H 0.173 2.118 -0.245
H 0.635 -0.194 -2.746
H 0.427 -1.344 -1.588
H 0.983 0.585 1.302
F 2.220 1.109 -0.914

Structure: CO[C@@H]1N[C@@]1(N)F

24
C5H12BN3O3
H 2.700 -1.378 0.951
H -1.680 0.855 1.358
C -0.840 -0.278 -0.923
C 0.673 -0.440 1.060
H -0.888 -1.690 -3.986
C 0.524 -0.756 -0.426
H -0.077 -1.022 1.613
O -0.599 -1.613 -3.074
H -0.440 1.717 -1.122
O 1.657 0.100 3.624
H -2.271 1.005 -2.546
H 1.322 -0.253 -0.982
N -1.091 1.138 -0.599
C -0.900 1.395 0.819
B -1.145 -0.534 -2.455
H -1.022 2.458 1.012
H 0.982 0.553 3.076
N 2.487 -0.596 2.765
C 2.027 -0.821 1.592
O -1.963 0.310 -3.138
N 0.385 0.971 1.367
H 0.637 -1.827 -0.600
H 1.128 1.550 0.987
H -1.604 -0.845 -0.372

Structure: O/N=C\[C@@H]1C[C@H](B(O)O)NCN1

29
C12H13NO3
C -1.118 0.241 0.678
H -3.654 -0.981 -1.410
C 2.102 0.380 0.473
C 1.232 -0.274 1.349
H 4.480 1.392 2.668
H 2.948 0.244 4.236
H -0.616 0.162 -4.399
N -1.546 -0.123 -4.644
C 1.549 -0.313 2.706
H 0.884 -0.821 3.392
C 3.575 0.929 2.301
H -0.631 1.143 2.325
H 0.107 -1.320 -0.141
H 3.934 1.470 0.254
H -3.132 -0.548 0.900
C -0.052 -0.857 0.832
C -2.408 -0.446 -3.664
C -2.690 -0.578 -1.144
H -1.835 -0.198 -5.601
O -3.552 -0.826 -3.821
H -0.437 -1.612 1.520
H -0.728 1.002 -0.002
C -2.390 -0.324 0.141
H 1.859 0.416 -0.581
C -1.791 -0.289 -2.262
O -0.624 0.055 -2.165
C 2.714 0.286 3.181
C 3.266 0.974 0.944
O -1.446 0.814 1.935

Structure: NC(=O)C(=O)/C=C\[C@@H](O)Cc1ccccc1

30
C15H12FNO
H -1.483 2.160 1.038
N 1.215 -2.459 1.482
C -0.312 0.166 -2.929
C 0.705 -1.972 3.553
H -2.547 1.440 -3.750
H 1.212 -2.880 0.571
C -1.716 2.008 -0.008
C 1.817 -1.269 1.761
C -0.857 1.198 -0.788
H -3.478 3.202 0.044
C -2.319 1.603 -2.705
C 0.508 -2.906 2.573
C -2.829 2.587 -0.564
C -1.168 0.991 -2.155
O 2.228 -0.844 -0.584
H -4.012 2.849 -2.354
C -3.134 2.386 -1.927
C 2.672 -0.592 0.742
H -0.066 -3.813 2.563
H -0.542 0.005 -3.974
F 0.196 -2.029 4.787
C 1.523 -0.929 3.062
H 1.452 -1.045 -2.954
C 0.295 0.586 -0.224
H 0.498 0.735 0.826
C 1.097 -0.203 -1.008
C 0.790 -0.419 -2.374
H 2.712 0.481 0.940
H 1.854 -0.056 3.596
H 3.688 -0.983 0.760

Structure: Fc1c[nH]c(COc2ccc3ccccc3c2)c1

24
C6H13NO4
H -1.856 0.532 -2.670
C 0.349 -0.640 0.995
O -1.282 -0.219 -2.831
H -1.200 -2.184 -2.418
H 0.305 -0.218 -0.984
C 0.273 0.838 1.327
O 1.012 1.515 0.336
C 1.165 2.885 0.636
H 0.701 1.006 2.318
H -0.768 1.183 1.325
C 1.760 -1.167 1.290
H 1.511 -2.069 -0.296
O 2.376 -0.859 2.273
H 1.727 3.332 -0.177
H -2.029 -0.248 -0.219
H -0.312 -1.186 1.673
H 1.711 3.019 1.573
H 0.192 3.379 0.719
C -1.460 -1.116 -0.583
C -1.745 -1.314 -2.055
N -0.027 -0.962 -0.377
H -1.806 -1.990 -0.027
O 2.214 -2.032 0.384
H -2.812 -1.485 -2.211

Structure: COC[C@@H](NCCO)C(=O)O

34
C13H15N5O
C -1.620 2.780 -0.581
H -2.097 3.734 -0.395
H 2.235 0.546 1.025
H 4.710 0.357 -0.767
H -2.297 -3.495 2.113
H 4.433 1.590 0.468
C -1.920 1.705 0.286
O 2.515 -1.012 -0.294
H 1.767 -0.392 -2.793
C 2.736 0.340 0.071
H 0.467 1.452 -2.660
C 1.157 -1.395 -0.230
H 1.160 -2.477 -0.338
N 0.331 -0.823 -1.269
C -1.774 -0.612 0.879
C -2.257 -2.457 1.830
C 0.883 -1.007 -2.597
H 4.650 -0.103 0.936
N -1.490 -1.965 0.890
C 4.225 0.559 0.186
C -2.733 -0.317 1.844
C -0.200 1.488 -1.811
H 1.178 -2.050 -2.698
H -3.682 -1.675 3.190
N -0.817 2.674 -1.614
C -1.300 0.450 0.054
N -2.843 1.964 1.270
H 2.304 1.013 -0.675
C -0.353 0.368 -1.009
H 0.121 -0.782 -3.340
H -3.968 1.204 2.806
N -3.028 -1.516 2.446
C -3.238 0.982 2.036
H 0.741 -1.128 0.739

Structure: CCOCN(C)c1cncc2ncc3[nH]cnc3c12